Proton affinities, computed (gas phase, 298.15 K, machine-learned potential, ±0.5 kcal/mol)

C=CCC(F)CO:

ion formed	atom	proton affinity (kcal/mol)
C=CCC(F)C[OH2+]	O	191.6

C#CC1CCN(C2CC2)C1:

ion formed	atom	proton affinity (kcal/mol)
C#CC1CC[NH+](C2CC2)C1	N	230.0